Reaction enthalpies from bond strengths, calculated (gas phase, 298.15 K, bond dissociation enthalpies in kJ/mol, ±2 kJ/mol)

OCCSCCCl + BrBr -> ClCBr + OCCSCBr; broken C-C in OCCSCCCl 339, Br-Br in BrBr 192; formed C-Br in ClCBr 270, C-Br in OCCSCBr 259; ΔH 531 - 529 = 2 kJ/mol

CC(C)(CN)S(C)(=O)=O + Br -> NBr + CC(C)(C)S(C)(=O)=O; broken N-C in CC(C)(CN)S(C)(=O)=O 356, Br-H in Br 365; formed N-Br in NBr 218, C-H in CC(C)(C)S(C)(=O)=O 423; ΔH 721 - 641 = 80 kJ/mol